Calculated electron affinities of radicals (gas phase, 298.15 K, ±0.5 kcal/mol)

| radical | anion | electron affinity (kcal/mol) |
| --- | --- | --- |
| NC(=O)[CH]C(=S)C(=O)O | NC(=O)[CH-]C(=S)C(=O)O | 83.7 |
| NC(=O)CC(=S)C([O])=O | NC(=O)CC(=S)C(=O)[O-] | 98.9 |